## Computed proton affinities (gas phase, 298.15 K, ±0.5 kcal/mol)

### CCCNc1cccc(CO)c1

| ion formed | atom | proton affinity (kcal/mol) |
| --- | --- | --- |
| CCC[NH2+]c1cccc(CO)c1 | N | 224.8 |
| CCCNc1cccc(C[OH2+])c1 | O | 197.1 |

### ON=C(S)Cc1ccccc1

| ion formed | atom | proton affinity (kcal/mol) |
| --- | --- | --- |
| O[NH+]=C(S)Cc1ccccc1 | N | 212.4 |
| ON=C([SH2+])Cc1ccccc1 | S | 187.5 |
| [OH2+]N=C(S)Cc1ccccc1 | O | 186.6 |